# Computed electron affinities of radicals (gas phase, 298.15 K, machine-learned potential, ±0.03 eV)

| radical | anion | electron affinity (eV) |
| --- | --- | --- |
| CC(C)(C)COc1cc(C#Cc2ccccc2)c(Br)c(N[NH])c1Br | CC(C)(C)COc1cc(C#Cc2ccccc2)c(Br)c(N[NH-])c1Br | 1.064 |
| [NH]CCC=Cc1cccc(C=O)c1 | [NH-]CCC=Cc1cccc(C=O)c1 | 1.288 |
| CC(C)(C)COc1cc(C#Cc2ccccc2)c(Br)c([N]N)c1Br | CC(C)(C)COc1cc(C#Cc2ccccc2)c(Br)c([N-]N)c1Br | 1.775 |
| [CH2]C(=O)Nc1cccc2ccc(C(C)(C)C)cc12 | [CH2-]C(=O)Nc1cccc2ccc(C(C)(C)C)cc12 | 1.995 |
| CC(=O)[N]c1cccc2ccc(C(C)(C)C)cc12 | CC(=O)[N-]c1cccc2ccc(C(C)(C)C)cc12 | 2.646 |
| NCc1ncnn1B([O])OC=O | NCc1ncnn1B([O-])OC=O | 4.545 |